**Conformers of O=C(CC(F)(F)Sc1cc2ccccc2nn1)c1ccccc1, calculated (isolated molecules, atoms numbered as in the SMILES, hydrogens last, ±0.1 kcal/mol)**

conformer: shape | ΔE (kcal/mol)
1: O1-C2-C3-C4 91°; C2-C3-C4-F5 -66°; C3-C4-S7-C8 -82°; C4-S7-C8-C9 -141°; O1-C2-C18-C19 179° | 0.00
2: O1-C2-C3-C4 3°; C2-C3-C4-F5 -61°; C3-C4-S7-C8 82°; C4-S7-C8-C9 134°; O1-C2-C18-C19 2° | 0.67
3: O1-C2-C3-C4 5°; C2-C3-C4-F5 -62°; C3-C4-S7-C8 81°; C4-S7-C8-C9 136°; O1-C2-C18-C19 0° | 0.69
4: O1-C2-C3-C4 79°; C2-C3-C4-F5 -66°; C3-C4-S7-C8 72°; C4-S7-C8-C9 161°; O1-C2-C18-C19 -16° | 0.83